**Electron affinities of radicals, calculated (gas phase, 298.15 K, ±2 kJ/mol)**

radical: anion | electron affinity (kJ/mol)
COc1ccc(C(C)=O)c2c1[N]CC2C: COc1ccc(C(C)=O)c2c1[N-]CC2C | 165.7
CP(C)C1(NC(=O)c2cccc3c2CCCC[N]3)CCCCC1: CP(C)C1(NC(=O)c2cccc3c2CCCC[N-]3)CCCCC1 | 179.4
COC([NH])(CS)OC: COC([NH-])(CS)OC | 181.5
[CH2]C(=O)c1ccc(OC)c2c1C(C)CN2: [CH2-]C(=O)c1ccc(OC)c2c1C(C)CN2 | 190.3
[O]Cc1cc2ccccc2o1: [O-]Cc1cc2ccccc2o1 | 229.3
COC(N)(C[S])OC: COC(N)(C[S-])OC | 230.3
O=C1[CH]CC1c1ccc([N+](=O)[O-])cc1: O=C1[CH-]CC1c1ccc([N+](=O)[O-])cc1 | 240.1
C=Cc1ccc([S])cn1: C=Cc1ccc([S-])cn1 | 255.2
O=C1CC[C]1c1ccc([N+](=O)[O-])cc1: O=C1CC[C-]1c1ccc([N+](=O)[O-])cc1 | 270.9
CP(C)C1([N]C(=O)c2cccc3c2CCCCN3)CCCCC1: CP(C)C1([N-]C(=O)c2cccc3c2CCCCN3)CCCCC1 | 278.3